Tautomers (computed, isolated molecules, 298.15 K, from a machine-learned potential, ±0.4 kcal/mol)

| tautomer A | tautomer B | ΔH (A to B) (kcal/mol) | ΔG (A to B) (kcal/mol) | B at equilibrium (%) |
| --- | --- | --- | --- | --- |
| O=CCOc1nn[nH]n1 | O=CCOc1nnn[nH]1 | 0.5 | 0.3 | 36 |
| OC=COc1nn[nH]n1 | O=CCOc1nnn[nH]1 | -5.5 | -5.5 | >99 |
| OC=COc1nnn[nH]1 | O=CCOc1nnn[nH]1 | -6.3 | -6.7 | >99 |